Computed conformers (isolated molecules, atoms numbered as in the SMILES, hydrogens last, machine-learned potential, ±0.1 kcal/mol)

C#CC/C=C\c1cccc(C(N)=O)c1:

{"conformer": "1", "shape": "C2-C3-C4-C5 -99°; C4-C5-C6-C7 -139°; C9-C10-C11-N12 169°; C10-C11-N12-H23 -174°", "relative_energy_kcal_per_mol": 0.00}
{"conformer": "2", "shape": "C2-C3-C4-C5 103°; C4-C5-C6-C7 -40°; C9-C10-C11-N12 20°; C10-C11-N12-H23 22°", "relative_energy_kcal_per_mol": 1.37}
{"conformer": "3", "shape": "C2-C3-C4-C5 -103°; C4-C5-C6-C7 41°; C9-C10-C11-N12 -162°; C10-C11-N12-H23 22°", "relative_energy_kcal_per_mol": 1.47}

C#CC/C=C/c1cccc(C2CC2)c1:

{"conformer": "1", "shape": "C2-C3-C4-C5 0°; C4-C5-C6-C7 -14°; C9-C10-C11-C12 -36°", "relative_energy_kcal_per_mol": 0.00}
{"conformer": "2", "shape": "C2-C3-C4-C5 -124°; C4-C5-C6-C7 -13°; C9-C10-C11-C12 36°", "relative_energy_kcal_per_mol": 0.54}
{"conformer": "3", "shape": "C2-C3-C4-C5 0°; C4-C5-C6-C7 170°; C9-C10-C11-C12 -65°", "relative_energy_kcal_per_mol": 0.90}
{"conformer": "4", "shape": "C2-C3-C4-C5 0°; C4-C5-C6-C7 167°; C9-C10-C11-C12 51°", "relative_energy_kcal_per_mol": 0.94}
{"conformer": "5", "shape": "C2-C3-C4-C5 1°; C4-C5-C6-C7 -12°; C9-C10-C11-C12 50°", "relative_energy_kcal_per_mol": 0.95}